# Reaction thermochemistry (calculated, isolated molecules, 298.15 K, ±3 kJ/mol)

reaction	heat of reaction (kJ/mol)
CC(=O)NC(F)CCO + O = CC(=O)O + NC(F)CCO	11
CC(=O)NC(F)CCO = CC(=O)NC(F)CC=O + [H][H]	79
CC(=O)NC(F)Cc1ccc(Cl)cc1 + O[N+](=O)[O-] = CC(=O)NC(F)Cc1ccc(Cl)cc1[N+](=O)[O-] + O	-106
CC(=O)NC(F)Cc1ccc(Cl)cc1 + ClCl = CC(=O)NC(F)Cc1ccc(Cl)cc1Cl + Cl	-113
CC(=O)NCC(C)F + C = CC + CC(=O)NCCF	33
CC(=O)NCC(C)F + ClCl = CC(=O)NCC(F)CCl + Cl	-109
CC(C)(C)CC(F)c1ccc(N)cc1 + ClCl = CC(C)(C)CC(F)c1ccc(N)cc1Cl + Cl	-127
CC(C)(C)CC(F)c1ccc(N)cc1 + ClCl = CC(C)(C)C(Cl)C(F)c1ccc(N)cc1 + Cl	-118